## Calculated enthalpies of homolysis (isolated molecules, 298.15 K, some bonds left out, machine-learned potential, ±0.4 kcal/mol)

### C#CCC1CC1C=C

| bond | radicals formed | enthalpy of homolysis (kcal/mol) |
| --- | --- | --- |
| C-H | C#C[CH]C1CC1C=C + [H] | 85.8 |
| C-C | C#C[CH2] + C=CC1[CH]C1 | 86.3 |
| C-H | C#CCC1C[C]1C=C + [H] | 95.3 |
| C-H | C#CCC1CC1[C]=C + [H] | 106.3 |
| C-H | C#CC[C]1CC1C=C + [H] | 106.6 |
| C-H | C#CCC1[CH]C1C=C + [H] | 108.9 |
| C-C | C#CCC1[CH]C1 + [CH]=C | 109.9 |
| C-H | [CH]=CC1CC1CC#C + [H] | 112.3 |
| C-C | [C]#C + [CH2]C1CC1C=C | 120.8 |
| C-H | [C]#CCC1CC1C=C + [H] | 133.2 |

### COC(=S)CN

| bond | radicals formed | enthalpy of homolysis (kcal/mol) |
| --- | --- | --- |
| C-O | [CH3] + NCC([O])=S | 61.8 |
| C-H | COC(=S)[CH]N + [H] | 72.3 |
| C-N | [CH2]C(=S)OC + [NH2] | 74.7 |
| C-C | CO[C]=S + [CH2]N | 82.1 |
| C-O | C[O] + NC[C]=S | 94.1 |
| N-H | COC(=S)C[NH] + [H] | 99.1 |
| C-H | [CH2]OC(=S)CN + [H] | 99.3 |

### FCN=CCBr

| bond | radicals formed | enthalpy of homolysis (kcal/mol) |
| --- | --- | --- |
| C-Br | [CH2]C=NCF + [Br] | 58.6 |
| C-N | [CH2]F + [N]=CCBr | 82.4 |
| C-H | F[CH]N=CCBr + [H] | 84.2 |
| C-H | FCN=C[CH]Br + [H] | 88.6 |
| C-C | [CH]=NCF + [CH2]Br | 91.7 |
| C-H | FCN=[C]CBr + [H] | 101.8 |
| C-F | [F] + [CH2]N=CCBr | 103.5 |

### c1noc2c1CCC2

| bond | radicals formed | enthalpy of homolysis (kcal/mol) |
| --- | --- | --- |
| C-H | [CH]1CCc2cnoc21 + [H] | 85.9 |
| C-H | [CH]1CCc2oncc21 + [H] | 90.2 |
| C-H | [CH]1Cc2cnoc2C1 + [H] | 97.2 |
| C-H | [c]1noc2c1CCC2 + [H] | 116.0 |

### NCC1CCC(=O)O1

| bond | radicals formed | enthalpy of homolysis (kcal/mol) |
| --- | --- | --- |
| C-C | [CH2]N + O=C1CC[CH]O1 | 83.2 |
| C-N | [NH2] + [CH2]C1CCC(=O)O1 | 87.9 |
| C-H | N[CH]C1CCC(=O)O1 + [H] | 92.0 |
| C-H | NCC1C[CH]C(=O)O1 + [H] | 94.6 |
| C-H | NC[C]1CCC(=O)O1 + [H] | 97.0 |
| C-H | NCC1[CH]CC(=O)O1 + [H] | 99.0 |
| N-H | [NH]CC1CCC(=O)O1 + [H] | 100.9 |

### CS(=O)C(C)(N)C#N

| bond | radicals formed | enthalpy of homolysis (kcal/mol) |
| --- | --- | --- |
| C-S | C[S]=O + C[C](N)C#N | 38.1 |
| C-S | [CH3] + CC(N)(C#N)[S]=O | 56.9 |
| C-C | CS(=O)[C](N)C#N + [CH3] | 75.0 |
| C-N | C[C](C#N)S(C)=O + [NH2] | 79.8 |
| C-H | [CH2]S(=O)C(C)(N)C#N + [H] | 100.2 |
| C-H | [CH2]C(N)(C#N)S(C)=O + [H] | 103.1 |
| C-C | C[C](N)S(C)=O + [C]#N | 107.6 |

### C#CC(C)N

| bond | radicals formed | enthalpy of homolysis (kcal/mol) |
| --- | --- | --- |
| C-C | C#C[CH]N + [CH3] | 72.6 |
| C-N | C#C[CH]C + [NH2] | 74.4 |
| C-H | C#C[C](C)N + [H] | 80.9 |
| N-H | C#CC(C)[NH] + [H] | 101.6 |
| C-H | C#CC([CH2])N + [H] | 103.0 |
| C-C | [C]#C + C[CH]N | 116.9 |
| C-H | [C]#CC(C)N + [H] | 132.5 |

### Fc1ccno1

| bond | radicals formed | enthalpy of homolysis (kcal/mol) |
| --- | --- | --- |
| C-H | Fc1c[c]no1 + [H] | 116.6 |
| C-H | Fc1[c]cno1 + [H] | 123.1 |
| C-F | [F] + [c]1ccno1 | 129.1 |